# Bond dissociation enthalpy by substituent (calculated, gas phase, 298.15 K, ±0.02 eV)

substituent	molecule	product	bond dissociation enthalpy (eV)
silyl	O=CCCC(=O)[SiH3]	[CH2]CC=O + O=[C][SiH3]	3.291
dimethylphosphino	CP(C)C(=O)CCC=O	CP(C)[C]=O + [CH2]CC=O	3.411
dihydroxyboryl	O=CCCC(=O)B(O)O	[CH2]CC=O + O=[C]B(O)O	3.429
mercapto	O=CCCC(=O)S	[CH2]CC=O + O=[C]S	3.553
propynyl	CC#CC(=O)CCC=O	CC#C[C]=O + [CH2]CC=O	3.637
ethynyl	C#CC(=O)CCC=O	C#C[C]=O + [CH2]CC=O	3.667
isopropenyl	C=C(C)C(=O)CCC=O	C=C(C)[C]=O + [CH2]CC=O	3.671
vinyl	C=CC(=O)CCC=O	C=C[C]=O + [CH2]CC=O	3.672
4-aminophenyl	Nc1ccc(C(=O)CCC=O)cc1	Nc1ccc([C]=O)cc1 + [CH2]CC=O	3.673
methyl	CC(=O)CCC=O	C[C]=O + [CH2]CC=O	3.687
4-methylphenyl	Cc1ccc(C(=O)CCC=O)cc1	Cc1ccc([C]=O)cc1 + [CH2]CC=O	3.688
phenyl	O=CCCC(=O)c1ccccc1	[CH2]CC=O + O=[C]c1ccccc1	3.693
methoxymethyl	COCC(=O)CCC=O	COC[C]=O + [CH2]CC=O	3.698
ethyl	CCC(=O)CCC=O	CC[C]=O + [CH2]CC=O	3.700
4-fluorophenyl	O=CCCC(=O)c1ccc(F)cc1	[CH2]CC=O + O=[C]c1ccc(F)cc1	3.701
4-chlorophenyl	O=CCCC(=O)c1ccc(Cl)cc1	[CH2]CC=O + O=[C]c1ccc(Cl)cc1	3.708
cyclobutyl	O=CCCC(=O)C1CCC1	[CH2]CC=O + O=[C]C1CCC1	3.712
chloromethyl	O=CCCC(=O)CCl	[CH2]CC=O + O=[C]CCl	3.723
4-(trifluoromethyl)phenyl	O=CCCC(=O)c1ccc(C(F)(F)F)cc1	[CH2]CC=O + O=[C]c1ccc(C(F)(F)F)cc1	3.724
methoxycarbonyl	COC(=O)C(=O)CCC=O	COC(=O)[C]=O + [CH2]CC=O	3.736
4-nitrophenyl	O=CCCC(=O)c1ccc([N+](=O)[O-])cc1	[CH2]CC=O + O=[C]c1ccc([N+](=O)[O-])cc1	3.739
4-pyridyl	O=CCCC(=O)c1ccncc1	[CH2]CC=O + O=[C]c1ccncc1	3.740
2-hydroxyethyl	O=CCCC(=O)CCO	[CH2]CC=O + O=[C]CCO	3.741
dimethylamino	CN(C)C(=O)CCC=O	CN(C)[C]=O + [CH2]CC=O	3.743
fluoromethyl	O=CCCC(=O)CF	[CH2]CC=O + O=[C]CF	3.761
propargyl	C#CCC(=O)CCC=O	C#CC[C]=O + [CH2]CC=O	3.767
2-furyl	O=CCCC(=O)c1ccco1	[CH2]CC=O + O=[C]c1ccco1	3.775
chloro	O=CCCC(=O)Cl	[CH2]CC=O + O=[C]Cl	3.785
difluoromethyl	O=CCCC(=O)C(F)F	[CH2]CC=O + O=[C]C(F)F	3.808
hydroxymethyl	O=CCCC(=O)CO	[CH2]CC=O + O=[C]CO	3.818
cyano	N#CC(=O)CCC=O	N#C[C]=O + [CH2]CC=O	3.827
oxiranyl	O=CCCC(=O)C1CO1	[CH2]CC=O + O=[C]C1CO1	3.828
cyanomethyl	N#CCC(=O)CCC=O	N#CC[C]=O + [CH2]CC=O	3.834
amino	NC(=O)CCC=O	N[C]=O + [CH2]CC=O	3.838
acetamido	CC(=O)NC(=O)CCC=O	CC(=O)N[C]=O + [CH2]CC=O	3.839
carboxy	O=CCCC(=O)C(=O)O	[CH2]CC=O + O=[C]C(=O)O	3.852
trifluoromethyl	O=CCCC(=O)C(F)(F)F	[CH2]CC=O + O=[C]C(F)(F)F	3.862
acetoxy	CC(=O)OC(=O)CCC=O	CC(=O)O[C]=O + [CH2]CC=O	3.962
methoxy	COC(=O)CCC=O	CO[C]=O + [CH2]CC=O	4.102
trifluoromethoxy	O=CCCC(=O)OC(F)(F)F	[CH2]CC=O + O=[C]OC(F)(F)F	4.105

substituent	molecule	product	bond dissociation enthalpy (eV)
trimethylsilyl	C[Si](C)(C)c1ccc(OC(F)(F)F)cc1	C[Si](C)(C)c1[c]cc(OC(F)(F)F)cc1 + [H]	4.813
amino	Nc1ccc(OC(F)(F)F)cc1	Nc1[c]cc(OC(F)(F)F)cc1 + [H]	4.877
4-pyridyl	FC(F)(F)Oc1ccc(-c2ccncc2)cc1	FC(F)(F)Oc1c[c]c(-c2ccncc2)cc1 + [H]	4.891
H	FC(F)(F)Oc1ccccc1 (trifluoromethoxybenzene)	FC(F)(F)Oc1c[c]ccc1 + [H]	4.902
methoxymethyl	COCc1ccc(OC(F)(F)F)cc1	COCc1[c]cc(OC(F)(F)F)cc1 + [H]	4.906
ethynyl	C#Cc1ccc(OC(F)(F)F)cc1	C#Cc1[c]cc(OC(F)(F)F)cc1 + [H]	4.958

substituent	molecule	product	bond dissociation enthalpy (eV)
vinyl	C=CCC#CCO	[CH2]C=C + [C]#CCO	4.773
ethynyl	C#CCC#CCO	C#C[CH2] + [C]#CCO	4.803
phenyl	OCC#CCc1ccccc1	[C]#CCO + [CH2]c1ccccc1	4.840
cyano	N#CCC#CCO	[CH2]C#N + [C]#CCO	4.943
dimethylamino	CN(C)CC#CCO	[CH2]N(C)C + [C]#CCO	5.023
methylthio	CSCC#CCO	[CH2]SC + [C]#CCO	5.044
formyl	O=CCC#CCO	[CH2]C=O + [C]#CCO	5.048
acetamido	CC(=O)NCC#CCO	[CH2]NC(C)=O + [C]#CCO	5.050
mercapto	OCC#CCS	[C]#CCO + [CH2]S	5.058
amino	NCC#CCO	[CH2]N + [C]#CCO	5.064
acetyl	CC(=O)CC#CCO	[CH2]C(C)=O + [C]#CCO	5.125
carboxy	O=C(O)CC#CCO	[CH2]C(=O)O + [C]#CCO	5.151
methoxycarbonyl	COC(=O)CC#CCO	[CH2]C(=O)OC + [C]#CCO	5.160
hydroxy	OCC#CCO	[CH2]O + [C]#CCO	5.176
methoxy	COCC#CCO	[CH2]OC + [C]#CCO	5.179
chloro	OCC#CCCl	[C]#CCO + [CH2]Cl	5.211
nitro	O=[N+]([O-])CC#CCO	[CH2][N+](=O)[O-] + [C]#CCO	5.225
acetoxy	CC(=O)OCC#CCO	[CH2]OC(C)=O + [C]#CCO	5.264
bromo	OCC#CCBr	[C]#CCO + [CH2]Br	5.290
cyclopropyl	OCC#CCC1CC1	[C]#CCO + [CH2]C1CC1	5.291
carbamoyl	NC(=O)CC#CCO	[CH2]C(N)=O + [C]#CCO	5.301
fluoro	OCC#CCF	[C]#CCO + [CH2]F	5.347
methyl	CCC#CCO	[CH2]C + [C]#CCO	5.394
ethyl	CCCC#CCO	[CH2]CC + [C]#CCO	5.421
trifluoromethyl	OCC#CCC(F)(F)F	[C]#CCO + [CH2]C(F)(F)F	5.448
isopropyl	CC(C)CC#CCO	[CH2]C(C)C + [C]#CCO	5.448
H	CC#CCO	[CH3] + [C]#CCO	5.455
aminomethyl	NCCC#CCO	[CH2]CN + [C]#CCO	5.467
methylsulfonyl	CS(=O)(=O)CC#CCO	[CH2]S(C)(=O)=O + [C]#CCO	5.473
hydroxymethyl	OCC#CCCO	[C]#CCO + [CH2]CO	5.474
benzyl	OCC#CCCc1ccccc1	[C]#CCO + [CH2]Cc1ccccc1	5.479
tert-butyl	CC(C)(C)CC#CCO	[CH2]C(C)(C)C + [C]#CCO	5.488